## Conformers, calculated (gas phase, atoms numbered as in the SMILES, hydrogens last, machine-learned potential, ±0.1 kcal/mol)

### O=[N+]([O-])c1ccc([C@H]2N[C@H]2CO)cc1

conformer: shape, relative energy (kcal/mol)
- 1: O1-N2-C4-C5 179°; C6-C7-C8-N9 6°; N9-C10-C11-O12 -72°; C10-C11-O12-H22 59°, 0.00
- 2: O1-N2-C4-C5 2°; C6-C7-C8-N9 5°; N9-C10-C11-O12 153°; C10-C11-O12-H22 -69°, 0.34
- 3: O1-N2-C4-C5 0°; C6-C7-C8-N9 -155°; N9-C10-C11-O12 24°; C10-C11-O12-H22 -35°; hydrogen bond O12-H···N9 2.16 Å, 1.06
- 4: O1-N2-C4-C5 -180°; C6-C7-C8-N9 -171°; N9-C10-C11-O12 156°; C10-C11-O12-H22 74°, 1.73
- 5: O1-N2-C4-C5 180°; C6-C7-C8-N9 5°; N9-C10-C11-O12 -84°; C10-C11-O12-H22 -70°, 2.40

### O=[N+]([O-])c1ccc([C@H]2N[C@@H]2Cl)cc1

- 1: O1-N2-C4-C5 -1°; C6-C7-C8-N9 -11°, 0.00
- 2: O1-N2-C4-C5 0°; C6-C7-C8-N9 56°, 3.38

### O=[N+]([O-])c1ccc([C@H]2N[C@H]2O)cc1

- 1: O1-N2-C4-C5 -180°; C6-C7-C8-N9 3°; N9-C10-O11-H19 32°, 0.00
- 2: O1-N2-C4-C5 -1°; C6-C7-C8-N9 -25°; N9-C10-O11-H19 156°, 3.38
- 3: O1-N2-C4-C5 -180°; C6-C7-C8-N9 -138°; N9-C10-O11-H19 -89°, 3.97
- 4: O1-N2-C4-C5 180°; C6-C7-C8-N9 -130°; N9-C10-O11-H19 -88°, 3.99
- 5: O1-N2-C4-C5 -180°; C6-C7-C8-N9 -152°; N9-C10-O11-H19 74°, 4.30

### O=[N+]([O-])c1ccc([C@H]2N[C@@H]2[N+](=O)[O-])cc1

- 1: O1-N2-C4-C5 0°; C6-C7-C8-N9 173°; N9-C10-N11-O12 -19°, 0.00
- 2: O1-N2-C4-C5 -180°; C6-C7-C8-N9 -165°; N9-C10-N11-O12 -38°, 4.92

### O=[N+]([O-])c1ccc([C@H]2N[C@H]2c2ccccc2)cc1

- 1: O1-N2-C4-C5 178°; C6-C7-C8-N9 -5°; N9-C10-C11-C12 -23°, 0.00
- 2: O1-N2-C4-C5 180°; C6-C7-C8-N9 11°; N9-C10-C11-C12 -6°, 0.02
- 3: O1-N2-C4-C5 1°; C6-C7-C8-N9 -24°; N9-C10-C11-C12 -39°, 2.88
- 4: O1-N2-C4-C5 179°; C6-C7-C8-N9 -160°; N9-C10-C11-C12 169°, 3.65

### O=[N+]([O-])c1ccc([C@H]2N[C@@H]2c2ccccc2)cc1

- 1: O1-N2-C4-C5 -180°; C6-C7-C8-N9 169°; N9-C10-C11-C12 147°, 0.00
- 2: O1-N2-C4-C5 1°; C6-C7-C8-N9 168°; N9-C10-C11-C12 -108°, 1.43
- 3: O1-N2-C4-C5 1°; C6-C7-C8-N9 56°; N9-C10-C11-C12 166°, 2.44
- 4: O1-N2-C4-C5 -177°; C6-C7-C8-N9 -123°; N9-C10-C11-C12 171°, 2.49